## Bond dissociation enthalpies of OCCC1CC1, computed (gas phase, 298.15 K, ±1.8 kJ/mol)

bond	radicals formed	bond dissociation enthalpy (kJ/mol)
C-O	[OH] + [CH2]CC1CC1	395.8
C-C	[CH2]O + [CH2]C1CC1	351.8
C-C	[CH2]CO + [CH]1CC1	414.3
O-H	[O]CCC1CC1 + [H]	440.4
C-H	O[CH]CC1CC1 + [H]	395.8
C-H	OC[CH]C1CC1 + [H]	408.5
C-H	OCC[C]1CC1 + [H]	443.9
C-H	OCCC1[CH]C1 + [H]	455.1